A relaxed molecule: computed positions (Å); atoms in the order of the SMILES, hydrogens last

C[C@H](CC(F)F)OC(=O)CC(=O)O

Bonds of each atom but hydrogen, with their lengths:
C1: C2 1.513, H14 1.086, H15 1.089, H16 1.088
C2: C1 1.513, C3 1.513, O7 1.457, H17 1.087
C3: C2 1.513, C4 1.505, H18 1.089, H19 1.091
C4: C3 1.505, F5 1.362, F6 1.358, H20 1.089
F5: C4 1.362
F6: C4 1.358
O7: C2 1.457, C8 1.329
C8: O7 1.329, O9 1.213, C10 1.504
O9: C8 1.213
C10: C8 1.504, C11 1.525, H21 1.090, H22 1.089
C11: C10 1.525, O12 1.199, O13 1.331
O12: C11 1.199
O13: C11 1.331, H23 0.977

atom,x (Å),y (Å),z (Å)
C1,-1.450,1.250,-1.372
C2,-0.048,0.851,-0.968
C3,0.827,0.517,-2.156
C4,2.235,0.158,-1.765
F5,2.810,1.199,-1.101
F6,2.975,-0.062,-2.882
O7,-0.101,-0.366,-0.169
C8,-0.410,-0.224,1.116
O9,-0.628,0.848,1.640
C10,-0.452,-1.558,1.810
C11,-0.831,-1.599,3.287
O12,-0.910,-2.654,3.851
O13,-1.059,-0.442,3.905
H14,-2.055,1.457,-0.494
H15,-1.917,0.454,-1.951
H16,-1.414,2.150,-1.983
H17,0.412,1.624,-0.357
H18,0.878,1.380,-2.818
H19,0.400,-0.317,-2.714
H20,2.313,-0.723,-1.130
H21,0.525,-2.030,1.711
H22,-1.147,-2.205,1.276
H23,-0.952,0.287,3.264